Geometry, computed (gas phase, Å, at the energy minimum)

21
C5H7F3O4S2
O -3.25 1.56 1.92
O 3.26 -1.36 -0.19
S 1.48 0.08 1.26
H 2.15 0.21 -1.01
O -1.24 2.65 0.96
S -2.18 1.58 0.97
H -1.01 0.08 2.29
H -1.91 -0.78 1.01
H 3.48 0.61 0.13
F 2.37 -1.85 -2.17
H -3.55 0.56 -0.64
H -3.40 2.33 -0.83
C 2.66 -0.07 -0.09
F 1.43 -2.62 -0.40
C 2.61 -2.27 -0.93
C -0.03 0.00 0.34
C -1.25 0.06 1.23
C -2.86 1.40 -0.64
F 3.37 -3.35 -1.00
O -0.09 -0.09 -0.86
H -2.06 1.26 -1.36
SMILES: CS(=O)(=O)CC(=O)SCOC(F)(F)F

33
C16H16S
H 2.17 4.49 -1.84
H 3.81 0.10 -0.96
C -1.43 -2.76 2.42
C 1.79 3.48 -1.95
H 2.45 -0.97 -1.33
C -2.77 -3.02 2.62
H 0.09 4.08 -3.12
H -0.67 -3.38 2.89
C 0.15 1.96 -2.82
H 0.29 0.49 0.60
H -0.75 1.77 -3.38
C 0.63 3.25 -2.67
C 0.41 -1.44 1.40
C 2.48 2.42 -1.38
C 2.73 -0.03 -0.84
C 0.94 -0.33 0.90
C -3.36 -1.19 1.19
H -4.79 -2.45 2.18
C -3.75 -2.24 2.02
C -2.01 -0.93 0.98
S -4.64 -0.25 0.42
H 0.47 -0.12 -2.35
C 0.84 0.89 -2.24
C 2.01 1.11 -1.51
H 3.39 2.60 -0.82
H -1.72 -0.13 0.31
H 1.07 -2.24 1.72
H -3.83 0.64 -0.18
H 2.73 0.80 1.14
H 2.96 -0.95 1.10
C -1.03 -1.70 1.60
H -3.07 -3.84 3.26
C 2.40 -0.13 0.66
SMILES: Sc1cccc(/C=C/CCc2ccccc2)c1